Reaction thermochemistry, computed (isolated molecules, 298.15 K, from a machine-learned potential, ±3 kJ/mol):

reaction,reaction enthalpy (kJ/mol),Gibbs energy of reaction (kJ/mol)
C#Cc1cncc(C#C)c1 + ClCl → C#Cc1cncc(C#C)c1Cl + Cl,-115,-112
C#Cc1cncc(C#C)c1 + O[N+](=O)[O-] → C#Cc1cnc([N+](=O)[O-])c(C#C)c1 + O,-100,-97
C#Cc1cncc(C#C)c1 + [H][H] → C#Cc1cncc(C=C)c1,-174,-139
C#Cc1cncc(C#C)c1 + C → C#C + C#Cc1cncc(C)c1,29,25
C=CCC(C)C + C → C=C + CCC(C)C,24,21
C=CCC(C)C + O → CC(C)CCCO,-31,15
C=CCC(C)C + ClCl → C=CCC(C)CCl + Cl,-122,-120
C=CCC(C)C + O → CC(C)CC(C)O,-50,-2
COC1CCCC1C + ClCl → COC1(Cl)CCCC1C + Cl,-151,-145
COC1CCCC1C + ClCl → CC1CCCC1OCCl + Cl,-137,-134
COC(Cl)(Cc1ccc(Cl)cc1)OC + O[N+](=O)[O-] → COC(Cl)(Cc1ccc(Cl)c([N+](=O)[O-])c1)OC + O,-99,-93
COC(Cl)(Cc1ccc(Cl)cc1)OC + C → COC(C)(Cl)OC + Cc1ccc(Cl)cc1,8,-6
COC(Cl)(Cc1ccc(Cl)cc1)OC + ClCl → COC(Cl)(Cc1ccc(Cl)cc1Cl)OC + Cl,-118,-115
COC(Cl)(Cc1ccc(Cl)cc1)OC + C → CCc1ccc(Cl)cc1 + COC(Cl)OC,30,15
O=C(Br)C(=O)c1cccs1 + O → O=C(Br)C(O)(O)c1cccs1,-17,31
O=C(Br)C(=O)c1cccs1 + ClCl → O=C(Br)C(=O)c1cc(Cl)cs1 + Cl,-111,-108
O=C(Br)C(=O)c1cccs1 + O[N+](=O)[O-] → O=C(Br)C(=O)c1ccc([N+](=O)[O-])s1 + O,-98,-91
O=C(Br)C(=O)c1cccs1 + O[N+](=O)[O-] → O=C(Br)C(=O)c1cc([N+](=O)[O-])cs1 + O,-110,-104
CC(=O)Nc1cc(F)ccn1 + ClCl → CC(=O)Nc1nccc(F)c1Cl + Cl,-93,-88
CC(=O)Nc1cc(F)ccn1 + ClCl → CC(=O)Nc1cc(F)c(Cl)cn1 + Cl,-107,-104
CC(=O)Nc1cc(F)ccn1 + O[N+](=O)[O-] → CC(=O)Nc1cc(F)c([N+](=O)[O-])cn1 + O,-92,-86
CC(=O)Nc1cc(F)ccn1 + C → CC + O=CNc1cc(F)ccn1,38,38